Enthalpies of homolysis of CC(C)N1CCOC(C=O)C1 (computed, gas phase, 298.15 K, some bonds left out, machine-learned potential, ±0.5 kcal/mol):

| bond | radicals formed | enthalpy of homolysis (kcal/mol) |
| --- | --- | --- |
| C-N | C[CH]C (isopropyl radical) + O=CC1C[N]CCO1 | 79.3 |
| C-C | CC(C)N1C[CH]OCC1 + [CH]=O (formyl radical) | 80.7 |
| C-C | [CH3] (methyl radical) + C[CH]N1CCOC(C=O)C1 | 81.7 |
| C-H | CC(C)N1CCOC([C]=O)C1 + [H] (hydrogen atom) | 89.9 |
| C-H | CC(C)N1[CH]C(C=O)OCC1 + [H] (hydrogen atom) | 91.7 |
| C-H | CC(C)N1[CH]COC(C=O)C1 + [H] (hydrogen atom) | 92.0 |
| C-H | C[C](C)N1CCOC(C=O)C1 + [H] (hydrogen atom) | 92.4 |
| C-H | CC(C)N1C[CH]OC(C=O)C1 + [H] (hydrogen atom) | 97.5 |
| C-H | [CH2]C(C)N1CCOC(C=O)C1 + [H] (hydrogen atom) | 101.3 |